Computed isomers (gas phase, 298.15 K, machine-learned potential, ±0.4 kcal/mol):

C18H22ClN3O

| isomer | enthalpy above the lowest of these (kcal/mol) |
| --- | --- |
| C[C@H](c1ccc(N(C)c2cncnc2)cc1[C@@H](Cl)CO)C1CC1 | 0.7 |
| C[C@H](c1ccc(N(C)c2cncnc2)cc1[C@H](Cl)CO)C1CC1 | 0.0 |

C4H4N2O4

| isomer | enthalpy above the lowest of these (kcal/mol) |
| --- | --- |
| COc1cc([N+](=O)[O-])no1 | 65.1 |
| O=[N+]([O-])c1cc(CO)no1 | 60.6 |
| O=[N+]([O-])c1cc(CO)on1 | 60.0 |
| COc1coc([N+](=O)[O-])n1 | 46.6 |
| O=[N+]([O-])c1nc(CO)co1 | 39.0 |
| COc1nc([N+](=O)[O-])co1 | 35.5 |
| O=C(O)c1cc(NO)no1 | 12.2 |
| O=C(CO)Oc1cnno1 | 0.0 |